Computed electron affinities of radicals (gas phase, 298.15 K, ±0.5 kcal/mol):

radical: anion | electron affinity (kcal/mol)
- CC1CC[C](C(N)=O)C1: CC1CC[C-](C(N)=O)C1 | 28.6
- CC1CCC(C([NH])=O)C1: CC1CCC(C([NH-])=O)C1 | 65.8